# Reaction enthalpies from bond strengths, computed (gas phase, 298.15 K, bond dissociation enthalpies in kcal/mol, from a machine-learned potential, ±0.5 kcal/mol)

CNc1cccnc1 + F (hydrogen fluoride) → CF (fluoromethane) + Nc1cccnc1 (3-aminopyridine): ΔH 7.2 kcal/mol
  broken: C-N in CNc1cccnc1 72.4, F-H in F (hydrogen fluoride) 136.3
  formed: C-F in CF (fluoromethane) 110.3, N-H in Nc1cccnc1 (3-aminopyridine) 91.2